## Conformers of CC#C/N=C\C=C\S (calculated, isolated molecules, atoms numbered as in the SMILES, hydrogens last, machine-learned potential, ±0.4 kJ/mol)

conformer  shape                                  energy above the lowest (kJ/mol)
1          N4-C5-C6-C7 -180°; C6-C7-S8-H15 0°     0.00
2          N4-C5-C6-C7 -180°; C6-C7-S8-H15 179°   1.76
3          N4-C5-C6-C7 -180°; C6-C7-S8-H15 -180°  1.77
4          N4-C5-C6-C7 2°; C6-C7-S8-H15 -1°       10.82
5          N4-C5-C6-C7 0°; C6-C7-S8-H15 179°      11.74